Calculated tautomers (isolated molecules, 298.15 K, ±2 kJ/mol)

tautomer A: tautomer B; ΔH (A to B) (kJ/mol); ΔG (A to B) (kJ/mol); B at equilibrium (%)
O=C1NC(=O)C(c2ccco2)C1F: OC1=NC(O)=C(F)C1c1ccco1; 150; 149; <1
O=C1NC(=O)C(c2ccco2)C1F: O=C1NC(O)=C(F)C1c1ccco1; 114; 112; <1
O=C1NC(=O)C(c2ccco2)C1F: O=C1N=C(O)C(c2ccco2)C1F; 66; 66; <1
O=C1NC(=O)C(c2ccco2)C1F: Oc1[nH]c(O)c(-c2ccco2)c1F; 127; 122; <1
CC(=O)C1CCCC1C(C)C: CC(O)=C1CCCC1C(C)C; 46; 48; <1
CC(=O)C1CCCC1C(C)C: C=C(O)C1CCCC1C(C)C; 54; 54; <1
CCC(=O)OC(=O)CSC: CCC(=O)OC(O)=CSC; 73; 73; <1
CCC(=O)OC(=O)CSC: CC=C(O)OC(O)=CSC; 162; 162; <1
CCC(=O)OC(=O)CSC: CC=C(O)OC(=O)CSC; 74; 75; <1